Calculated vibrations of CSCC(=C=O)c1ccncc1, C9H9NOS (isolated molecules, harmonic)

Vibrational wavenumbers, cm⁻¹: 31, 50, 75, 94, 118, 168, 174, 246, 286, 356, 384, 424, 453, 512, 566, 667, 678, 703, 735, 747, 770, 824, 855, 865, 974, 976, 993, 1001, 1007, 1051, 1096, 1119, 1194, 1249, 1250, 1271, 1290, 1355, 1365, 1407, 1449, 1469, 1476, 1490, 1536, 1599, 1642, 2165, 3040, 3052, 3106, 3127, 3148, 3166, 3173, 3183, 3213
Zero-point energy: 4.365 eV
Entropy at 298.15 K (vibrations below 60 cm^-1 counted as 60): 455.1 J/(mol K)
Rotational constants (GHz): 1.215, 0.574, 0.433